## Proton affinities, calculated (gas phase, 298.15 K, ±0.02 eV)

### COC1CCN(N(C)C)C(=O)C1

| ion formed | atom | proton affinity (eV) |
| --- | --- | --- |
| COC1CCN(N(C)C)C(=[OH+])C1 | O | 9.991 |
| COC1CCN([NH+](C)C)C(=O)C1 | N | 9.982 |
| C[OH+]C1CCN(N(C)C)C(=O)C1 | O | 8.474 |

### CC(CCN)N=[N+]=[N-]

| ion formed | atom | proton affinity (eV) |
| --- | --- | --- |
| CC(CC[NH3+])N=[N+]=[N-] | N | 9.825 |

### O=C(O)N1CCN(F)CC1

| ion formed | atom | proton affinity (eV) |
| --- | --- | --- |
| O=C(O)N1CC[NH+](F)CC1 | N | 8.824 |
| OC(=[OH+])N1CCN(F)CC1 | O | 8.742 |

### NC(CBr)CC(=O)O

| ion formed | atom | proton affinity (eV) |
| --- | --- | --- |
| [NH3+]C(CBr)CC(=O)O | N | 9.625 |

### OB(O)C(F)CC1CC1

| ion formed | atom | proton affinity (eV) |
| --- | --- | --- |
| OB([OH2+])C(F)CC1CC1 | O | 7.912 |

### CC(=O)Oc1cc2ccc(Br)cc2o1

| ion formed | atom | proton affinity (eV) |
| --- | --- | --- |
| CC(=[OH+])Oc1cc2ccc(Br)cc2o1 | O | 8.368 |

### C=CC(=C)B(O)O

| ion formed | atom | proton affinity (eV) |
| --- | --- | --- |
| C=CC(=C)B(O)[OH2+] | O | 7.972 |